Calculated electron affinities of radicals (gas phase, 298.15 K, machine-learned potential, ±2 kJ/mol):

radical: anion | electron affinity (kJ/mol)
Cc1ccc(C([O])C=CC=O)cc1: Cc1ccc(C([O-])C=CC=O)cc1 | 276
N#CC(=O)C=CC([O])C(F)F: N#CC(=O)C=CC([O-])C(F)F | 334
N#CC(=O)C=CC([O])CF: N#CC(=O)C=CC([O-])CF | 315